# Computed bond dissociation enthalpies (isolated molecules, 298.15 K, ±2 kJ/mol)

## c1ccc(-c2ncccc2C2CC2)cc1

bond,radicals formed,bond dissociation enthalpy (kJ/mol)
C-H,c1ccc(-c2ncccc2[C]2CC2)cc1 + [H],404.7
C-H,[c]1ccc(C2CC2)c(-c2ccccc2)n1 + [H],447.6
C-H,[CH]1CC1c1cccnc1-c1ccccc1 + [H],452.4
C-C,[c]1cccnc1-c1ccccc1 + [CH]1CC1,456.6
C-C,[c]1ccccc1 + [c]1ncccc1C1CC1,461.3
C-H,[c]1ccnc(-c2ccccc2)c1C1CC1 + [H],463.5
C-H,[c]1ccccc1-c1ncccc1C1CC1 + [H],464.2
C-H,[c]1cccc(-c2ncccc2C2CC2)c1 + [H],470.6
C-H,[c]1ccc(-c2ncccc2C2CC2)cc1 + [H],471.6
C-H,[c]1cnc(-c2ccccc2)c(C2CC2)c1 + [H],473.4

## c1ccc(C2CC2)nc1

bond,radicals formed,bond dissociation enthalpy (kJ/mol)
C-H,c1ccc([C]2CC2)nc1 + [H],416.7
C-H,[c]1cccc(C2CC2)n1 + [H],447.9
C-H,[CH]1CC1c1ccccn1 + [H],453.5
C-C,[c]1ccccn1 + [CH]1CC1,456.2
C-H,[c]1ccnc(C2CC2)c1 + [H],460.5
C-H,[c]1cccnc1C1CC1 + [H],465.1
C-H,[c]1ccc(C2CC2)nc1 + [H],468.5

## c1ccc(Cc2cccnc2)cc1

bond,radicals formed,bond dissociation enthalpy (kJ/mol)
C-H,[CH](c1ccccc1)c1cccnc1 + [H],347.7
C-C,[c]1ccccc1 + [CH2]c1cccnc1,379.9
C-C,[CH2]c1ccccc1 + [c]1cccnc1,381.7
C-H,[c]1ncccc1Cc1ccccc1 + [H],446.7
C-H,[c]1ccc(Cc2ccccc2)cn1 + [H],449.4
C-H,[c]1ccncc1Cc1ccccc1 + [H],469.6
C-H,[c]1cccc(Cc2cccnc2)c1 + [H],471.1
C-H,[c]1ccccc1Cc1cccnc1 + [H],471.1
C-H,[c]1cncc(Cc2ccccc2)c1 + [H],472.4
C-H,[c]1ccc(Cc2cccnc2)cc1 + [H],472.6

## c1ccc(Oc2ccccn2)cc1

bond,radicals formed,bond dissociation enthalpy (kJ/mol)
C-O,[O]c1ccccc1 + [c]1ccccn1,338.5
C-O,[c]1ccccc1 + [O]c1ccccn1,363.2
C-H,[c]1cccc(Oc2ccccc2)n1 + [H],451.9
C-H,[c]1ccnc(Oc2ccccc2)c1 + [H],470.4
C-H,[c]1cccc(Oc2ccccn2)c1 + [H],471.6
C-H,[c]1ccc(Oc2ccccn2)cc1 + [H],473.8
C-H,[c]1ccccc1Oc1ccccn1 + [H],474.0
C-H,[c]1ccc(Oc2ccccc2)nc1 + [H],479.5
C-H,[c]1cccnc1Oc1ccccc1 + [H],479.5

## c1ccncc1

bond,radicals formed,bond dissociation enthalpy (kJ/mol)
C-H,[c]1ccccn1 + [H],448.8
C-H,[c]1ccncc1 + [H],468.2
C-H,[c]1cccnc1 + [H],473.3

## c1cnc(C2CCC2)c(C2CCC2)c1

bond,radicals formed,bond dissociation enthalpy (kJ/mol)
C-H,c1cnc(C2CCC2)c([C]2CCC2)c1 + [H],364.7
C-H,c1cnc([C]2CCC2)c(C2CCC2)c1 + [H],370.4
C-C,[c]1ncccc1C1CCC1 + [CH]1CCC1,413.2
C-H,[CH]1CC(c2ncccc2C2CCC2)C1 + [H],418.2
C-H,[CH]1CCC1c1cccnc1C1CCC1 + [H],419.6
C-H,[CH]1CC(c2cccnc2C2CCC2)C1 + [H],421.5
C-H,[CH]1CCC1c1ncccc1C1CCC1 + [H],422.9
C-C,[c]1cccnc1C1CCC1 + [CH]1CCC1,430.4
C-H,[c]1ccc(C2CCC2)c(C2CCC2)n1 + [H],446.5
C-H,[c]1ccnc(C2CCC2)c1C1CCC1 + [H],463.9
C-H,[c]1cnc(C2CCC2)c(C2CCC2)c1 + [H],472.0